Computed positions (Å) and forces (eV/Å, ±0.009), a distorted molecule. Atoms in the order of the SMILES, hydrogens last

C=C(C)COCOCC#CC

Energy above the relaxed shape: 0.371 eV

Positions:
C1 3.560 0.445 0.699
C2 2.868 -0.404 -0.061
C3 3.053 -1.841 -0.023
C4 1.817 0.080 -1.022
O5 0.512 -0.445 -0.762
C6 -0.090 -0.031 0.445
O7 -0.385 1.375 0.433
C8 -1.440 1.615 -0.522
C9 -2.676 1.003 -0.190
C10 -3.734 0.472 0.122
C11 -5.020 -0.199 0.457
H12 3.363 1.516 0.627
H13 4.330 0.092 1.409
H14 3.338 -2.259 -0.971
H15 2.119 -2.396 0.260
H16 3.812 -2.124 0.687
H17 2.054 -0.192 -1.998
H18 1.755 1.220 -0.986
H19 -0.967 -0.631 0.577
H20 0.624 -0.144 1.280
H21 -1.112 1.279 -1.520
H22 -1.518 2.689 -0.512
H23 -5.776 -0.073 -0.351
H24 -5.450 0.301 1.370
H25 -4.882 -1.238 0.679

Forces:
C1 0.279 0.216 0.337
C2 -0.469 1.022 -0.118
C3 -0.748 -1.979 0.744
C4 -0.694 2.516 1.967
O5 -0.230 -0.376 0.043
C6 1.858 1.282 0.118
O7 -0.528 -1.487 -0.366
C8 1.803 0.623 -0.396
C9 -2.801 -1.363 0.959
C10 0.634 0.146 -0.462
C11 -0.359 1.819 0.335
H12 0.147 -0.297 0.146
H13 -0.497 0.280 -0.532
H14 0.148 -0.055 -0.648
H15 0.662 0.629 -0.206
H16 0.306 -0.106 0.316
H17 0.263 -0.639 -1.663
H18 0.175 -1.328 -0.031
H19 -0.485 -0.219 -0.030
H20 -0.375 -0.030 -0.223
H21 -0.067 0.189 0.310
H22 -0.206 0.419 -0.239
H23 0.702 -0.167 0.476
H24 0.377 -0.563 -0.836
H25 0.104 -0.532 -0.001

Bond to hydrogen, length, relaxed length, force on H away from its neighbour:
C1–H12 1.091 1.082 -0.328
C1–H13 1.105 1.083 -0.777
C3–H14 1.075 1.091 0.632
C3–H15 1.123 1.090 -0.914
C3–H16 1.077 1.088 0.452
C4–H17 1.041 1.090 1.787
C4–H18 1.142 1.093 -1.336
C6–H19 1.071 1.089 0.516
C6–H20 1.104 1.090 -0.408
C8–H21 1.103 1.091 -0.358
C8–H22 1.077 1.087 0.431
C11–H23 1.114 1.089 -0.841
C11–H24 1.126 1.088 -1.072
C11–H25 1.071 1.088 0.529